# Proton affinities of C=CNC(=O)NBr, calculated (isolated molecules, 298.15 K, ±1.8 kJ/mol)

{"ion_formed": "C=CNC(=[OH+])NBr", "atom": "O", "proton_affinity_kj_per_mol": 854}